Electron affinities of radicals (calculated, gas phase, 298.15 K, ±0.019 eV):

{"radical": "[NH]C(CS)CCO", "anion": "[NH-]C(CS)CCO", "electron_affinity_ev": 1.849}
{"radical": "NC(C[S])CCO", "anion": "NC(C[S-])CCO", "electron_affinity_ev": 2.485}
{"radical": "NC(CS)CC[O]", "anion": "NC(CS)CC[O-]", "electron_affinity_ev": 2.416}
{"radical": "NC(C[S])C[N+](=O)[O-]", "anion": "NC(C[S-])C[N+](=O)[O-]", "electron_affinity_ev": 2.712}
{"radical": "[NH]C(Cc1ccccc1)CC(F)(F)F", "anion": "[NH-]C(Cc1ccccc1)CC(F)(F)F", "electron_affinity_ev": 1.439}
{"radical": "[NH]C(Cc1ccccc1)CC1CC1", "anion": "[NH-]C(Cc1ccccc1)CC1CC1", "electron_affinity_ev": 1.152}
{"radical": "[NH]CC(N)CC(F)(F)F", "anion": "[NH-]CC(N)CC(F)(F)F", "electron_affinity_ev": 1.284}
{"radical": "[NH]C(CN)CC(F)(F)F", "anion": "[NH-]C(CN)CC(F)(F)F", "electron_affinity_ev": 1.452}
{"radical": "[NH]CC(N)CC1CC1", "anion": "[NH-]CC(N)CC1CC1", "electron_affinity_ev": 0.934}
{"radical": "[NH]C(CN)CC1CC1", "anion": "[NH-]C(CN)CC1CC1", "electron_affinity_ev": 1.110}
{"radical": "[NH]CC(N)CCO", "anion": "[NH-]CC(N)CCO", "electron_affinity_ev": 1.237}
{"radical": "[NH]C(CN)CCO", "anion": "[NH-]C(CN)CCO", "electron_affinity_ev": 1.652}
{"radical": "NCC(N)CC[O]", "anion": "NCC(N)CC[O-]", "electron_affinity_ev": 2.199}
{"radical": "[NH]CC(N)CCl", "anion": "[NH-]CC(N)CCl", "electron_affinity_ev": 1.218}
{"radical": "[NH]C(CN)CCl", "anion": "[NH-]C(CN)CCl", "electron_affinity_ev": 1.545}